Computed bond strengths (isolated molecules, 298.15 K, machine-learned potential, ±0.5 kcal/mol):

CC(=O)Nc1ccc([SiH3])cc1

{"bond": "C-C", "radicals_formed": "[CH3] + O=[C]Nc1ccc([SiH3])cc1", "bond_dissociation_enthalpy_kcal_per_mol": 88.0}
{"bond": "C-N", "radicals_formed": "C[C]=O + [NH]c1ccc([SiH3])cc1", "bond_dissociation_enthalpy_kcal_per_mol": 83.3}
{"bond": "C-N", "radicals_formed": "CC([NH])=O + [SiH3]c1cc[c]cc1", "bond_dissociation_enthalpy_kcal_per_mol": 109.8}
{"bond": "C-Si", "radicals_formed": "CC(=O)Nc1cc[c]cc1 + [SiH3]", "bond_dissociation_enthalpy_kcal_per_mol": 98.9}
{"bond": "C-H", "radicals_formed": "[CH2]C(=O)Nc1ccc([SiH3])cc1 + [H]", "bond_dissociation_enthalpy_kcal_per_mol": 97.9}
{"bond": "N-H", "radicals_formed": "CC(=O)[N]c1ccc([SiH3])cc1 + [H]", "bond_dissociation_enthalpy_kcal_per_mol": 96.7}
{"bond": "C-H", "radicals_formed": "CC(=O)Nc1[c]cc([SiH3])cc1 + [H]", "bond_dissociation_enthalpy_kcal_per_mol": 112.7}
{"bond": "C-H", "radicals_formed": "CC(=O)Nc1c[c]c([SiH3])cc1 + [H]", "bond_dissociation_enthalpy_kcal_per_mol": 111.2}
{"bond": "Si-H", "radicals_formed": "CC(=O)Nc1ccc([SiH2])cc1 + [H]", "bond_dissociation_enthalpy_kcal_per_mol": 90.0}

CCCOC(=O)NCOC(C)=O

{"bond": "C-C", "radicals_formed": "[CH3] + [CH2]COC(=O)NCOC(C)=O", "bond_dissociation_enthalpy_kcal_per_mol": 90.8}
{"bond": "C-C", "radicals_formed": "[CH2]C + [CH2]OC(=O)NCOC(C)=O", "bond_dissociation_enthalpy_kcal_per_mol": 89.4}
{"bond": "C-O", "radicals_formed": "[CH2]CC + CC(=O)OCNC([O])=O", "bond_dissociation_enthalpy_kcal_per_mol": 90.6}
{"bond": "C-O", "radicals_formed": "CCC[O] + CC(=O)OCN[C]=O", "bond_dissociation_enthalpy_kcal_per_mol": 100.5}
{"bond": "C-N", "radicals_formed": "CCCO[C]=O + CC(=O)OC[NH]", "bond_dissociation_enthalpy_kcal_per_mol": 103.8}
{"bond": "C-N", "radicals_formed": "CCCOC([NH])=O + [CH2]OC(C)=O", "bond_dissociation_enthalpy_kcal_per_mol": 99.7}
{"bond": "C-O", "radicals_formed": "[CH2]NC(=O)OCCC + CC([O])=O", "bond_dissociation_enthalpy_kcal_per_mol": 86.9}
{"bond": "C-O", "radicals_formed": "CCCOC(=O)NC[O] + C[C]=O", "bond_dissociation_enthalpy_kcal_per_mol": 100.9}
{"bond": "C-C", "radicals_formed": "CCCOC(=O)NCO[C]=O + [CH3]", "bond_dissociation_enthalpy_kcal_per_mol": 94.9}
{"bond": "C-H", "radicals_formed": "[CH2]CCOC(=O)NCOC(C)=O + [H]", "bond_dissociation_enthalpy_kcal_per_mol": 101.8}
{"bond": "C-H", "radicals_formed": "C[CH]COC(=O)NCOC(C)=O + [H]", "bond_dissociation_enthalpy_kcal_per_mol": 99.6}
{"bond": "C-H", "radicals_formed": "CC[CH]OC(=O)NCOC(C)=O + [H]", "bond_dissociation_enthalpy_kcal_per_mol": 98.2}
{"bond": "N-H", "radicals_formed": "CCCOC(=O)[N]COC(C)=O + [H]", "bond_dissociation_enthalpy_kcal_per_mol": 112.4}
{"bond": "C-H", "radicals_formed": "CCCOC(=O)N[CH]OC(C)=O + [H]", "bond_dissociation_enthalpy_kcal_per_mol": 98.9}
{"bond": "C-H", "radicals_formed": "[CH2]C(=O)OCNC(=O)OCCC + [H]", "bond_dissociation_enthalpy_kcal_per_mol": 98.5}

CC(C)(C)C1C=CC(C(N)=O)C=C1

{"bond": "C-C", "radicals_formed": "[CH3] + C[C](C)C1C=CC(C(N)=O)C=C1", "bond_dissociation_enthalpy_kcal_per_mol": 86.3}
{"bond": "C-C", "radicals_formed": "C[C](C)C + NC(=O)C1C=C[CH]C=C1", "bond_dissociation_enthalpy_kcal_per_mol": 61.4}
{"bond": "C-C", "radicals_formed": "CC(C)(C)C1C=C[CH]C=C1 + N[C]=O", "bond_dissociation_enthalpy_kcal_per_mol": 62.7}
{"bond": "C-N", "radicals_formed": "CC(C)(C)C1C=CC([C]=O)C=C1 + [NH2]", "bond_dissociation_enthalpy_kcal_per_mol": 99.3}
{"bond": "C-H", "radicals_formed": "[CH2]C(C)(C)C1C=CC(C(N)=O)C=C1 + [H]", "bond_dissociation_enthalpy_kcal_per_mol": 101.7}
{"bond": "C-H", "radicals_formed": "CC(C)(C)[C]1C=CC(C(N)=O)C=C1 + [H]", "bond_dissociation_enthalpy_kcal_per_mol": 75.5}
{"bond": "C-H", "radicals_formed": "CC(C)(C)C1[C]=CC(C(N)=O)C=C1 + [H]", "bond_dissociation_enthalpy_kcal_per_mol": 108.6}
{"bond": "C-H", "radicals_formed": "CC(C)(C)C1C=[C]C(C(N)=O)C=C1 + [H]", "bond_dissociation_enthalpy_kcal_per_mol": 109.5}
{"bond": "C-H", "radicals_formed": "CC(C)(C)C1C=C[C](C(N)=O)C=C1 + [H]", "bond_dissociation_enthalpy_kcal_per_mol": 72.2}
{"bond": "N-H", "radicals_formed": "CC(C)(C)C1C=CC(C([NH])=O)C=C1 + [H]", "bond_dissociation_enthalpy_kcal_per_mol": 112.7}

CS(=O)(=O)c1nccc(F)n1

{"bond": "C-S", "radicals_formed": "[CH3] + O=[S](=O)c1nccc(F)n1", "bond_dissociation_enthalpy_kcal_per_mol": 74.6}
{"bond": "C-S", "radicals_formed": "C[S](=O)=O + Fc1ccn[c]n1", "bond_dissociation_enthalpy_kcal_per_mol": 73.2}
{"bond": "C-F", "radicals_formed": "CS(=O)(=O)c1n[c]ccn1 + [F]", "bond_dissociation_enthalpy_kcal_per_mol": 126.2}
{"bond": "C-H", "radicals_formed": "[CH2]S(=O)(=O)c1nccc(F)n1 + [H]", "bond_dissociation_enthalpy_kcal_per_mol": 105.1}
{"bond": "C-H", "radicals_formed": "CS(=O)(=O)c1n[c]cc(F)n1 + [H]", "bond_dissociation_enthalpy_kcal_per_mol": 109.3}
{"bond": "C-H", "radicals_formed": "CS(=O)(=O)c1nc[c]c(F)n1 + [H]", "bond_dissociation_enthalpy_kcal_per_mol": 117.0}